**Reaction energies (calculated, gas phase, 298.15 K, ±0.03 eV)**

| reaction | type | ΔH (eV) |
| --- | --- | --- |
| CC(=O)NCCCCCN(C)C + ClCl (chlorine) ⇌ CC(=O)NCCCC(Cl)CN(C)C + Cl (hydrogen chloride) | chlorination of a saturated carbon | -1.412 |
| CC(=O)NCCCCCN(C)C + C (methane) ⇌ CCCN(C)C + CCCNC(C)=O | exchange of groups with methane | 0.127 |
| CC(=O)NCCCCCS + C (methane) ⇌ CCCNC(C)=O + CCCS | exchange of groups with methane | 0.154 |
| CC(=O)NCCCCCS + C (methane) ⇌ CCCCNC(C)=O + CCS | exchange of groups with methane | 0.158 |
| CC(=O)OCCCCCC(=O)O + CO (methanol) ⇌ COC(=O)CCCCCOC(C)=O + O (water) | esterification with methanol | -0.192 |
| CC(=O)OCCCCCC(=O)O ⇌ CCCCCOC(C)=O + O=C=O (carbon dioxide) | loss of carbon dioxide | -0.252 |
| CC(=O)OCCCCCC=O + O (water) ⇌ CC(=O)O (acetic acid) + O=CCCCCCO | hydrolysis of the C(=O)-O bond | 0.190 |
| CC(=O)OCCCCCC=O + CN (methylamine) ⇌ CN=CCCCCCOC(C)=O + O (water) | imine formation with methylamine | -0.166 |
| CC(=O)OCCCCCCc1ccccc1 + O (water) ⇌ CC(=O)O (acetic acid) + OCCCCCCc1ccccc1 | hydrolysis of the C(=O)-O bond | 0.191 |
| CC(=O)OCCCCCCc1ccccc1 + O[N+](=O)[O-] (nitric acid) ⇌ CC(=O)OCCCCCCc1ccc([N+](=O)[O-])cc1 + O (water) | nitration of the aromatic ring with nitric acid | -1.390 |
| CC(=O)OCCCCCN(C)C + C (methane) ⇌ CCCCCN(C)C + COC(C)=O (methyl acetate) | exchange of groups with methane | 0.236 |
| CC(=O)OCCCCCN(C)C + ClCl (chlorine) ⇌ CC(=O)OC(Cl)CCCCN(C)C + Cl (hydrogen chloride) | chlorination of a saturated carbon | -1.373 |